Proton affinities (calculated, gas phase, 298.15 K, ±1.8 kJ/mol)

CCC1CCC(OC)CC1

ion formed: atom | proton affinity (kJ/mol)
CCC1CCC([OH+]C)CC1: O | 842

NCNC(=O)CN

NCNC(=[OH+])CN: O | 941
NCC(=O)NC[NH3+]: N | 938
NCNC(=O)C[NH3+]: N | 925

N#CCC#COc1ccccc1

[NH+]#CCC#COc1ccccc1: N | 791
N#CCC#C[OH+]c1ccccc1: O | 679

C=CCNC=CS

C=CC[NH2+]C=CS: N | 903
C=CCNC=C[SH2+]: S | 834

COCC(N)=O

COCC(N)=[OH+]: O | 879